Bond strengths, computed (isolated molecules, 298.15 K, some bonds left out, ±0.02 eV):

Oc1cncc(Cl)c1:

{"bond": "C-O", "radicals_formed": "[OH] (hydroxyl radical) + Clc1c[c]cnc1", "bond_dissociation_enthalpy_ev": 4.819}
{"bond": "C-Cl", "radicals_formed": "Oc1c[c]cnc1 + [Cl] (chlorine atom)", "bond_dissociation_enthalpy_ev": 4.168}
{"bond": "O-H", "radicals_formed": "[O]c1cncc(Cl)c1 + [H] (hydrogen atom)", "bond_dissociation_enthalpy_ev": 3.859}
{"bond": "C-H", "radicals_formed": "Oc1[c]ncc(Cl)c1 + [H] (hydrogen atom)", "bond_dissociation_enthalpy_ev": 4.638}
{"bond": "C-H", "radicals_formed": "Oc1cn[c]c(Cl)c1 + [H] (hydrogen atom)", "bond_dissociation_enthalpy_ev": 4.757}
{"bond": "C-H", "radicals_formed": "Oc1[c]c(Cl)cnc1 + [H] (hydrogen atom)", "bond_dissociation_enthalpy_ev": 4.993}

NC(C(=O)O)C(=O)OCC(F)(F)F:

{"bond": "C-N", "radicals_formed": "[NH2] (amino radical) + O=C(O)[CH]C(=O)OCC(F)(F)F", "bond_dissociation_enthalpy_ev": 3.484}
{"bond": "C-C", "radicals_formed": "N[CH]C(=O)OCC(F)(F)F + O=[C]O", "bond_dissociation_enthalpy_ev": 3.019}
{"bond": "C-O", "radicals_formed": "NC([C]=O)C(=O)OCC(F)(F)F + [OH] (hydroxyl radical)", "bond_dissociation_enthalpy_ev": 4.809}
{"bond": "C-C", "radicals_formed": "N[CH]C(=O)O + O=[C]OCC(F)(F)F", "bond_dissociation_enthalpy_ev": 3.136}
{"bond": "C-O", "radicals_formed": "NC([C]=O)C(=O)O + [O]CC(F)(F)F", "bond_dissociation_enthalpy_ev": 4.323}
{"bond": "C-O", "radicals_formed": "NC(C([O])=O)C(=O)O + [CH2]C(F)(F)F", "bond_dissociation_enthalpy_ev": 3.858}
{"bond": "C-C", "radicals_formed": "[CH2]OC(=O)C(N)C(=O)O + F[C](F)F", "bond_dissociation_enthalpy_ev": 4.183}
{"bond": "C-F", "radicals_formed": "NC(C(=O)O)C(=O)OC[C](F)F + [F] (fluorine atom)", "bond_dissociation_enthalpy_ev": 5.500}
{"bond": "N-H", "radicals_formed": "[NH]C(C(=O)O)C(=O)OCC(F)(F)F + [H] (hydrogen atom)", "bond_dissociation_enthalpy_ev": 4.512}
{"bond": "C-H", "radicals_formed": "N[C](C(=O)O)C(=O)OCC(F)(F)F + [H] (hydrogen atom)", "bond_dissociation_enthalpy_ev": 3.286}
{"bond": "C-H", "radicals_formed": "NC(C(=O)O)C(=O)O[CH]C(F)(F)F + [H] (hydrogen atom)", "bond_dissociation_enthalpy_ev": 4.390}

NCCC=Cc1cccc(Cl)c1:

{"bond": "C-N", "radicals_formed": "[NH2] (amino radical) + [CH2]CC=Cc1cccc(Cl)c1", "bond_dissociation_enthalpy_ev": 3.752}
{"bond": "C-C", "radicals_formed": "[CH2]N + [CH2]C=Cc1cccc(Cl)c1", "bond_dissociation_enthalpy_ev": 2.775}
{"bond": "C-C", "radicals_formed": "[CH2]CN + [CH]=Cc1cccc(Cl)c1", "bond_dissociation_enthalpy_ev": 4.429}
{"bond": "C-C", "radicals_formed": "[CH]=CCCN + Clc1c[c]ccc1", "bond_dissociation_enthalpy_ev": 5.077}
{"bond": "C-Cl", "radicals_formed": "NCCC=Cc1c[c]ccc1 + [Cl] (chlorine atom)", "bond_dissociation_enthalpy_ev": 4.204}
{"bond": "N-H", "radicals_formed": "[NH]CCC=Cc1cccc(Cl)c1 + [H] (hydrogen atom)", "bond_dissociation_enthalpy_ev": 4.344}
{"bond": "C-H", "radicals_formed": "N[CH]CC=Cc1cccc(Cl)c1 + [H] (hydrogen atom)", "bond_dissociation_enthalpy_ev": 3.976}
{"bond": "C-H", "radicals_formed": "NC[CH]C=Cc1cccc(Cl)c1 + [H] (hydrogen atom)", "bond_dissociation_enthalpy_ev": 3.577}
{"bond": "C-H", "radicals_formed": "NCC[C]=Cc1cccc(Cl)c1 + [H] (hydrogen atom)", "bond_dissociation_enthalpy_ev": 4.673}
{"bond": "C-H", "radicals_formed": "NCCC=[C]c1cccc(Cl)c1 + [H] (hydrogen atom)", "bond_dissociation_enthalpy_ev": 4.527}
{"bond": "C-H", "radicals_formed": "NCCC=Cc1[c]ccc(Cl)c1 + [H] (hydrogen atom)", "bond_dissociation_enthalpy_ev": 4.891}
{"bond": "C-H", "radicals_formed": "NCCC=Cc1c[c]cc(Cl)c1 + [H] (hydrogen atom)", "bond_dissociation_enthalpy_ev": 4.894}
{"bond": "C-H", "radicals_formed": "NCCC=Cc1cc[c]c(Cl)c1 + [H] (hydrogen atom)", "bond_dissociation_enthalpy_ev": 4.978}
{"bond": "C-H", "radicals_formed": "NCCC=Cc1[c]c(Cl)ccc1 + [H] (hydrogen atom)", "bond_dissociation_enthalpy_ev": 4.930}